Proton affinities of N#CCC(=O)O (computed, gas phase, 298.15 K, ±0.4 kcal/mol)

ion formed	atom	proton affinity (kcal/mol)
[NH+]#CCC(=O)O	N	184.9
N#CCC(O)=[OH+]	O	178.6
N#CCC(=O)[OH2+]	O	158.6